Calculated reaction enthalpies from bond strengths (isolated molecules, 298.15 K, bond dissociation enthalpies in kcal/mol, ±0.6 kcal/mol)

N#Cc1cccc(OCC=O)c1 + S -> N#Cc1cccc(OCS)c1 + C=O
Broken: C-C in N#Cc1cccc(OCC=O)c1 78.9, S-H in S 90.9
Formed: C-S in N#Cc1cccc(OCS)c1 72.5, C-H in C=O 88.1
ΔH = 169.8 - 160.6 = 9.2 kcal/mol